# Bond dissociation enthalpies, calculated (gas phase, 298.15 K, ±0.5 kcal/mol)

## CP(C)CC(=O)OCCO

bond: radicals formed | bond dissociation enthalpy (kcal/mol)
O-H: CP(C)CC(=O)OCC[O] + hydrogen atom, [H] | 107.0
C-O: CP(C)C[C]=O + [O]CCO | 100.0
C-H: CP(C)CC(=O)O[CH]CO + hydrogen atom, [H] | 99.8
C-H: [CH2]P(C)CC(=O)OCCO + hydrogen atom, [H] | 97.4
C-O: [CH2]COC(=O)CP(C)C + hydroxyl radical, [OH] | 95.6
C-H: CP(C)CC(=O)OC[CH]O + hydrogen atom, [H] | 90.8
C-H: CP(C)[CH]C(=O)OCCO + hydrogen atom, [H] | 90.7
C-C: [CH2]P(C)C + O=[C]OCCO | 90.2
C-O: CP(C)CC([O])=O + [CH2]CO | 89.9
C-C: [CH2]OC(=O)CP(C)C + [CH2]O | 87.2
C-P: methyl radical, [CH3] + C[P]CC(=O)OCCO | 75.1
C-P: C[P]C + [CH2]C(=O)OCCO | 71.0

## CP(C)COC(=O)CC=O

C-H: [CH2]P(C)COC(=O)CC=O + hydrogen atom, [H] | 97.8
C-H: CP(C)[CH]OC(=O)CC=O + hydrogen atom, [H] | 95.5
C-O: CP(C)C[O] + O=[C]CC=O | 92.8
C-H: CP(C)COC(=O)[CH]C=O + hydrogen atom, [H] | 92.2
C-H: CP(C)COC(=O)C[C]=O + hydrogen atom, [H] | 89.2
C-O: [CH2]P(C)C + [O]C(=O)CC=O | 84.4
C-C: CP(C)CO[C]=O + [CH2]C=O | 84.0
C-C: [CH2]C(=O)OCP(C)C + formyl radical, [CH]=O | 77.8
C-P: methyl radical, [CH3] + C[P]COC(=O)CC=O | 76.1
C-P: C[P]C + [CH2]OC(=O)CC=O | 71.7

## CP(C)COC(=O)CS(C)=O

C-H: [CH2]S(=O)CC(=O)OCP(C)C + hydrogen atom, [H] | 101.0
C-H: [CH2]P(C)COC(=O)CS(C)=O + hydrogen atom, [H] | 99.0
C-H: CP(C)COC(=O)[CH]S(C)=O + hydrogen atom, [H] | 97.0
C-H: CP(C)[CH]OC(=O)CS(C)=O + hydrogen atom, [H] | 96.0
C-O: CP(C)C[O] + CS(=O)C[C]=O | 93.4
C-C: CP(C)CO[C]=O + [CH2]S(C)=O | 91.7
C-O: [CH2]P(C)C + CS(=O)CC([O])=O | 85.4
C-P: methyl radical, [CH3] + C[P]COC(=O)CS(C)=O | 75.7
C-P: C[P]C + [CH2]OC(=O)CS(C)=O | 72.7
C-S: CP(C)COC(=O)C[S]=O + methyl radical, [CH3] | 56.0
C-S: [CH2]C(=O)OCP(C)C + C[S]=O | 49.2

## CS(=O)(=O)CC(=O)OCC(F)(F)F

C-F: CS(=O)(=O)CC(=O)OC[C](F)F + fluorine atom, [F] | 126.6
C-H: [CH2]S(=O)(=O)CC(=O)OCC(F)(F)F + hydrogen atom, [H] | 104.9
C-H: CS(=O)(=O)CC(=O)O[CH]C(F)(F)F + hydrogen atom, [H] | 101.0
C-O: CS(=O)(=O)C[C]=O + [O]CC(F)(F)F | 100.7
C-H: CS(=O)(=O)[CH]C(=O)OCC(F)(F)F + hydrogen atom, [H] | 100.2
C-C: [CH2]OC(=O)CS(C)(=O)=O + F[C](F)F | 96.1
C-C: [CH2]S(C)(=O)=O + O=[C]OCC(F)(F)F | 94.6
C-O: CS(=O)(=O)CC([O])=O + [CH2]C(F)(F)F | 89.9
C-S: methyl radical, [CH3] + O=C(C[S](=O)=O)OCC(F)(F)F | 74.2
C-S: C[S](=O)=O + [CH2]C(=O)OCC(F)(F)F | 64.9

## CS(=O)(=O)CC(=O)OCC1CC1

C-H: CS(=O)(=O)CC(=O)OCC1[CH]C1 + hydrogen atom, [H] | 109.4
C-H: CS(=O)(=O)CC(=O)OC[C]1CC1 + hydrogen atom, [H] | 107.7
C-H: [CH2]S(=O)(=O)CC(=O)OCC1CC1 + hydrogen atom, [H] | 104.6
C-O: CS(=O)(=O)C[C]=O + [O]CC1CC1 | 102.2
C-H: CS(=O)(=O)[CH]C(=O)OCC1CC1 + hydrogen atom, [H] | 100.2
C-C: [CH2]OC(=O)CS(C)(=O)=O + [CH]1CC1 | 100.2
C-H: CS(=O)(=O)CC(=O)O[CH]C1CC1 + hydrogen atom, [H] | 96.7
C-C: [CH2]S(C)(=O)=O + O=[C]OCC1CC1 | 94.0
C-O: CS(=O)(=O)CC([O])=O + [CH2]C1CC1 | 90.7
C-S: methyl radical, [CH3] + O=C(C[S](=O)=O)OCC1CC1 | 74.0
C-S: C[S](=O)=O + [CH2]C(=O)OCC1CC1 | 66.3

## CS(=O)(=O)CC(=O)OCCC(=O)O

O-H: CS(=O)(=O)CC(=O)OCCC([O])=O + hydrogen atom, [H] | 111.3
C-O: CS(=O)(=O)CC(=O)OCC[C]=O + hydroxyl radical, [OH] | 110.9
C-H: [CH2]S(=O)(=O)CC(=O)OCCC(=O)O + hydrogen atom, [H] | 104.7
C-O: CS(=O)(=O)C[C]=O + [O]CCC(=O)O | 103.9
C-H: CS(=O)(=O)[CH]C(=O)OCCC(=O)O + hydrogen atom, [H] | 101.6
C-H: CS(=O)(=O)CC(=O)O[CH]CC(=O)O + hydrogen atom, [H] | 100.9
C-H: CS(=O)(=O)CC(=O)OC[CH]C(=O)O + hydrogen atom, [H] | 97.6
C-C: [CH2]S(C)(=O)=O + O=[C]OCCC(=O)O | 96.3
C-C: [CH2]COC(=O)CS(C)(=O)=O + O=[C]O | 95.1
C-O: CS(=O)(=O)CC([O])=O + [CH2]CC(=O)O | 93.9
C-C: [CH2]OC(=O)CS(C)(=O)=O + [CH2]C(=O)O | 88.2
C-S: methyl radical, [CH3] + O=C(O)CCOC(=O)C[S](=O)=O | 74.9
C-S: C[S](=O)=O + [CH2]C(=O)OCCC(=O)O | 67.6